Proton affinities, calculated (isolated molecules, 298.15 K, ±2 kJ/mol):

**COC(=O)C1COC1=O**

ion formed	atom	proton affinity (kJ/mol)
COC(=[OH+])C1COC1=O	O	801.6
COC(=O)C1COC1=[OH+]	O	795.7
C[OH+]C(=O)C1COC1=O	O	743.7

**CS(=O)C1COC1=O**

ion formed	atom	proton affinity (kJ/mol)
CS(=[OH+])C1COC1=O	O	844.8
CS(=O)C1COC1=[OH+]	O	800.4